# Reaction energies, calculated (gas phase, 298.15 K, machine-learned potential, ±0.6 kcal/mol)

| reaction | ΔH (kcal/mol) | Gibbs energy of reaction (kcal/mol) | log10 K |
| --- | --- | --- | --- |
| CC(C)c1nc(Cl)cs1 + ClCl (chlorine) = CC(C)c1nc(Cl)c(Cl)s1 + Cl (hydrogen chloride) | -23.8 | -23.3 | 17.1 |
| CC(C)c1nc(Cl)cs1 + C (methane) = CC (ethane) + CCc1nc(Cl)cs1 | 4.5 | 3.3 | -2.5 |
| O=CC1NCCCCN1 + O (water) = OC(O)C1NCCCCN1 | -9.5 | 2.2 | -1.6 |
| O=CC1NCCCCN1 + CN (methylamine) = CN=CC1NCCCCN1 + O (water) | -5.5 | -4.2 | 3.1 |
| CC(N)c1ccc(F)cc1 + C (methane) = CCN (ethylamine) + Cc1ccc(F)cc1 | 5.7 | 2.8 | -2.1 |
| CC(N)c1ccc(F)cc1 + ClCl (chlorine) = CC(N)c1ccc(F)c(Cl)c1 + Cl (hydrogen chloride) | -27.0 | -26.4 | 19.4 |